Calculated forces (meV/Å, ±9) and positions (Å), distorted molecules. Atoms in the order of the SMILES, hydrogens last

# O[C@@H]1CC[C@@H]1c1ccc(C(F)(F)F)cc1

Energy above the relaxed shape: 731 meV

O1: force (-2009, 28, 728); at (2.053, -1.838, 0.537)
C2: force (883, 569, 74); at (2.537, -0.566, 0.291)
C3: force (-3369, -618, -2367); at (2.661, 0.518, 1.426)
C4: force (-788, 1257, -521); at (2.370, 1.541, 0.309)
C5: force (2168, -473, 1074); at (1.723, 0.467, -0.611)
C6: force (-2707, 317, -22); at (0.304, 0.225, -0.498)
C7: force (4828, -647, -1430); at (-0.360, -0.689, -1.343)
C8: force (-1999, -2867, -2606); at (-1.661, -0.957, -1.265)
C9: force (-2457, 1426, 2865); at (-2.464, -0.317, -0.402)
C10: force (1801, -586, 64); at (-3.967, -0.658, -0.260)
F11: force (-83, 773, -1049); at (-4.141, -1.668, 0.657)
F12: force (-230, -39, -125); at (-4.669, 0.377, 0.177)
F13: force (-356, -49, 632); at (-4.441, -1.056, -1.449)
C14: force (1515, -391, -1177); at (-1.927, 0.614, 0.499)
C15: force (-1134, -401, 216); at (-0.534, 0.886, 0.403)
H16: force (1613, -279, -525); at (1.108, -1.739, 0.854)
H17: force (-5, 66, -111); at (3.522, -0.716, -0.149)
H18: force (2283, 69, 1387); at (3.513, 0.609, 1.978)
H19: force (286, 37, 109); at (1.770, 0.431, 2.060)
H20: force (-152, -251, 131); at (3.274, 1.956, -0.151)
H21: force (635, -544, 193); at (1.689, 2.401, 0.505)
H22: force (105, -16, -332); at (2.032, 0.474, -1.644)
H23: force (-1435, 951, 1286); at (0.323, -1.251, -2.096)
H24: force (597, 1127, 903); at (-2.107, -1.741, -1.954)
H25: force (-321, 134, 209); at (-2.518, 1.141, 1.215)
H26: force (332, 406, 394); at (-0.148, 1.624, 1.064)

Bond to hydrogen, length, relaxed length, force on H away from its neighbour:
O1–H16 1.002 0.961 -1715
C2–H17 1.089 1.088 31
C3–H18 1.019 1.087 2666
C3–H19 1.097 1.091 -172
C4–H20 1.096 1.087 -275
C4–H21 1.114 1.087 -774
C5–H22 1.078 1.089 348
C7–H23 1.162 1.082 -2137
C8–H24 1.135 1.080 -1561
C14–H25 1.068 1.080 384
C15–H26 1.063 1.081 647

# O=C/C(O)=C/C(=O)Cc1ccc(F)cc1

Energy above the relaxed shape: 3787 meV

O1: force (-954, -1094, -4492); at (-2.860, 3.010, 0.680)
C2: force (7066, -204, 10630); at (-3.013, 2.635, -0.560)
C3: force (2120, -1573, -4278); at (-1.997, 1.854, -1.153)
O4: force (419, -316, 372); at (-2.276, 1.571, -2.484)
C5: force (-1138, 2126, 4667); at (-0.751, 1.515, -0.755)
C6: force (3587, 3196, 12483); at (0.228, 0.791, -1.563)
O7: force (-1658, -2481, -12199); at (0.226, 0.580, -2.650)
C8: force (-3395, -3014, -883); at (1.576, 0.487, -0.775)
C9: force (1347, 5391, 3720); at (1.252, -0.635, 0.171)
C10: force (-1422, -3287, -3259); at (0.989, -1.858, -0.163)
C11: force (-217, -5316, 2680); at (0.667, -2.814, 0.713)
C12: force (-567, 3469, -3072); at (0.790, -2.675, 2.131)
F13: force (-411, -2575, 1108); at (0.438, -3.519, 3.028)
C14: force (723, 2241, -1898); at (1.017, -1.388, 2.561)
C15: force (331, -2826, 321); at (1.235, -0.347, 1.565)
H16: force (-7154, 2225, -4646); at (-3.757, 2.854, -1.069)
H17: force (-1298, 385, 211); at (-1.424, 1.194, -2.863)
H18: force (120, -1853, -2860); at (-0.562, 2.002, 0.355)
H19: force (1090, -370, -1392); at (2.256, 0.123, -1.475)
H20: force (1001, 2809, 1658); at (1.965, 1.280, -0.292)
H21: force (307, 110, -466); at (0.853, -2.154, -1.188)
H22: force (117, 1623, 611); at (0.455, -3.867, 0.319)
H23: force (31, 61, 349); at (1.047, -1.146, 3.603)
H24: force (-44, 1272, 637); at (1.646, 0.572, 1.860)

Bond to hydrogen, length, relaxed length, force on H away from its neighbour:
C2–H16 0.928 1.102 8812
O4–H17 1.006 0.990 -1323
C5–H18 1.227 1.080 -3305
C8–H19 1.042 1.088 1776
C8–H20 1.007 1.091 3395
C10–H21 1.076 1.082 375
C11–H22 1.144 1.080 -1726
C14–H23 1.070 1.080 354
C15–H24 1.049 1.081 1276

# CC1=C[C@@H]1N

Energy above the relaxed shape: 586 meV

C1: force (-711, -3907, 1628); at (-0.144, -0.832, -1.667)
C2: force (-760, -233, 1234); at (0.020, -0.581, -0.180)
C3: force (1109, 83, -4226); at (-0.260, -0.755, 1.147)
C4: force (-37, 1780, 1421); at (0.640, 0.368, 0.726)
N5: force (322, -175, 196); at (0.110, 1.768, 0.768)
H6: force (-523, 721, -444); at (-0.557, 0.001, -2.171)
H7: force (1361, 2435, -349); at (-0.844, -1.815, -1.717)
H8: force (-406, 369, 397); at (0.809, -1.134, -2.144)
H9: force (-320, -255, 823); at (-0.775, -1.392, 1.810)
H10: force (-301, 79, 42); at (1.721, 0.352, 0.906)
H11: force (-370, -251, -416); at (-0.895, 1.725, 0.731)
H12: force (638, -648, -306); at (0.241, 2.280, 1.648)

Bond to hydrogen, length, relaxed length, force on H away from its neighbour:
C1–H6 1.058 1.089 984
C1–H7 1.208 1.087 -2756
C1–H8 1.108 1.090 -621
C3–H9 1.054 1.075 828
C4–H10 1.096 1.086 -291
N5–H11 1.007 1.011 395
N5–H12 1.027 1.012 -504

# Nc1ccc(C#CCc2ccc(N)cc2)cc1

Energy above the relaxed shape: 540 meV

N1: force (-1068, -2624, 322); at (-4.543, 0.821, 4.435)
C2: force (733, 876, -1652); at (-3.665, 0.725, 3.378)
C3: force (1005, -89, -942); at (-3.745, -0.267, 2.412)
C4: force (-2261, -1364, 1755); at (-2.903, -0.235, 1.245)
C5: force (1466, 1126, -814); at (-2.040, 0.788, 1.052)
C6: force (-612, 104, 531); at (-1.193, 0.827, -0.115)
C7: force (334, -403, 322); at (-0.539, 0.915, -1.124)
C8: force (-1018, 4, -1134); at (0.351, 0.926, -2.266)
C9: force (-7, -742, 450); at (1.575, 0.071, -2.192)
C10: force (960, -321, -210); at (1.580, -1.111, -1.452)
C11: force (-1861, 54, 794); at (2.734, -1.930, -1.434)
C12: force (1084, -2917, 1782); at (3.857, -1.557, -2.142)
N13: force (103, -487, 742); at (4.996, -2.409, -2.140)
C14: force (1381, 2102, -2033); at (3.844, -0.411, -2.825)
C15: force (-808, 2012, -1254); at (2.736, 0.390, -2.873)
C16: force (-19, -133, -255); at (-1.968, 1.826, 2.002)
C17: force (44, 975, 1406); at (-2.774, 1.789, 3.110)
H18: force (105, 1563, -183); at (-4.820, -0.152, 4.719)
H19: force (387, 547, 783); at (-4.169, 1.289, 5.220)
H20: force (-179, -172, -28); at (-4.425, -1.091, 2.545)
H21: force (188, 191, 5); at (-3.017, -1.047, 0.535)
H22: force (683, 106, 532); at (-0.285, 0.663, -3.156)
H23: force (283, 706, -280); at (0.643, 1.944, -2.414)
H24: force (27, -265, 177); at (0.686, -1.355, -0.901)
H25: force (134, 336, -335); at (2.711, -2.844, -0.829)
H26: force (-441, 969, -1014); at (5.097, -3.047, -1.323)
H27: force (-187, 51, -50); at (5.874, -1.931, -2.285)
H28: force (-375, -127, 243); at (4.736, -0.110, -3.390)
H29: force (97, -1139, 965); at (2.745, 1.314, -3.530)
H30: force (-101, -125, 132); at (-1.294, 2.656, 1.817)
H31: force (-80, -814, -757); at (-2.716, 2.626, 3.852)

Bond to hydrogen, length, relaxed length, force on H away from its neighbour:
N1–H18 1.051 1.006 -1524
N1–H19 0.987 1.006 1028
C3–H20 1.077 1.083 241
C4–H21 1.085 1.081 -166
C8–H22 1.125 1.094 -832
C8–H23 1.069 1.091 788
C10–H24 1.078 1.081 128
C11–H25 1.096 1.083 -468
N13–H26 1.042 1.007 -1432
N13–H27 1.010 1.007 -131
C14–H28 1.098 1.083 -465
C15–H29 1.134 1.083 -1487
C16–H30 1.085 1.080 -181
C17–H31 1.120 1.083 -1114

# C=CCCC(=O)OCN(C)C

Energy above the relaxed shape: 11034 meV

C1: force (13, 5122, 4932); at (-4.224, -0.759, -1.929)
C2: force (4901, -3631, 1879); at (-3.454, -0.879, -0.864)
C3: force (-1691, 3482, -7064); at (-2.984, -0.027, 0.422)
C4: force (-1274, 7640, -242); at (-1.561, 0.482, 0.192)
C5: force (-4195, -1669, -137); at (-0.459, -0.356, 0.519)
O6: force (879, -2643, 1584); at (-0.792, -1.425, 0.944)
O7: force (4824, 1045, 727); at (0.678, 0.023, 0.212)
C8: force (564, 4674, -27162); at (1.783, -0.918, 0.675)
N9: force (-1814, -3427, 2056); at (3.067, -0.103, 0.329)
C10: force (3672, 15590, 8085); at (3.107, 0.210, -1.026)
C11: force (-19680, -5329, 4893); at (3.474, 0.968, 1.331)
H12: force (-566, 262, -910); at (-4.825, 0.130, -1.805)
H13: force (-758, -3636, -3598); at (-4.461, -1.439, -2.580)
H14: force (-1926, 1830, -212); at (-2.713, -1.839, -0.833)
H15: force (-572, -1369, 2870); at (-3.050, -0.656, 1.207)
H16: force (928, -1832, 1479); at (-3.650, 0.934, 0.269)
H17: force (-511, -2185, 940); at (-1.393, 1.191, -0.738)
H18: force (-66, -2852, -756); at (-1.465, 1.553, 0.859)
H19: force (287, 598, 3349); at (1.715, -1.665, -0.258)
H20: force (1149, -3033, 22174); at (1.882, -0.973, 1.477)
H21: force (-773, -10474, -9974); at (3.099, -0.368, -1.673)
H22: force (-1692, -1812, 672); at (4.168, 0.808, -1.241)
H23: force (-450, -1784, 641); at (2.570, 1.197, -1.355)
H24: force (2316, 1194, -2531); at (3.125, 0.507, 2.416)
H25: force (3676, -425, 370); at (2.402, 1.673, 1.194)
H26: force (12758, 4660, -4065); at (4.241, 1.184, 0.979)

Bond to hydrogen, length, relaxed length, force on H away from its neighbour:
C1–H12 1.080 1.083 426
C1–H13 0.971 1.081 5145
C2–H14 1.213 1.082 -2630
C3–H15 1.008 1.091 3127
C3–H16 1.179 1.090 -2209
C4–H17 1.181 1.090 -2124
C4–H18 1.265 1.092 -2817
C8–H19 1.197 1.087 -3000
C8–H20 0.810 1.086 22303
C10–H21 0.868 1.087 14423
C10–H22 1.237 1.089 -2445
C10–H23 1.171 1.097 -1478
C11–H24 1.229 1.088 -3339
C11–H25 1.290 1.096 -3325
C11–H26 0.871 1.089 14031

# Clc1ccc(C2=C[C@@H]2c2ccccc2)cc1

Energy above the relaxed shape: 6028 meV

Cl1: force (333, 539, 646); at (-4.559, -3.330, -1.448)
C2: force (395, -1114, -10822); at (-3.218, -2.585, -0.532)
C3: force (-2848, -1478, -883); at (-2.070, -2.229, -1.359)
C4: force (4192, 1829, -11327); at (-1.003, -1.823, -0.654)
C5: force (1485, 2281, 9896); at (-0.940, -1.585, 0.576)
C6: force (-1652, -1722, -3166); at (0.164, -0.826, 1.243)
C7: force (655, 2164, 3756); at (0.815, -0.400, 2.236)
C8: force (4995, -5807, -588); at (1.472, -0.147, 0.955)
C9: force (-4038, -1060, 2081); at (1.725, 1.026, 0.155)
C10: force (-2273, 4488, -71); at (2.702, 1.192, -0.763)
C11: force (3601, -7768, 1565); at (2.663, 2.570, -1.432)
C12: force (-4947, 3472, -1106); at (1.871, 3.506, -1.060)
C13: force (-1171, 584, 1964); at (0.710, 3.097, -0.305)
C14: force (7393, 6174, -8533); at (0.545, 1.804, 0.381)
C15: force (-2854, -1619, -3395); at (-1.962, -1.988, 1.377)
C16: force (1908, 1719, 11215); at (-3.155, -2.573, 0.700)
H17: force (262, 321, 1962); at (-2.133, -2.358, -2.492)
H18: force (-2114, -1506, 1655); at (-0.089, -1.353, -1.328)
H19: force (-185, -449, -790); at (0.905, -0.137, 3.302)
H20: force (-2133, 1916, 189); at (2.416, -0.972, 0.800)
H21: force (1231, -778, -650); at (3.466, 0.483, -0.783)
H22: force (1822, 1367, -2108); at (3.476, 2.526, -2.047)
H23: force (126, -1286, 1785); at (1.824, 4.447, -1.734)
H24: force (913, -1406, -413); at (-0.036, 3.936, -0.076)
H25: force (-4834, -787, 5077); at (-0.111, 1.928, 1.054)
H26: force (10, 334, 2674); at (-1.971, -1.904, 2.389)
H27: force (-274, -409, -613); at (-3.924, -2.794, 1.431)

Bond to hydrogen, length, relaxed length, force on H away from its neighbour:
C3–H17 1.142 1.080 -1997
C4–H18 1.229 1.080 -3056
C7–H19 1.102 1.074 -887
C8–H20 1.263 1.087 -2868
C10–H21 1.042 1.083 1444
C11–H22 1.020 1.082 2663
C12–H23 1.158 1.081 -2088
C13–H24 1.146 1.081 -1706
C14–H25 0.948 1.083 6847
C15–H26 1.016 1.080 2692
C16–H27 1.084 1.080 -136

# O=C(O)C/C=C\O[N+](=O)[O-]

Energy above the relaxed shape: 296 meV

O1: force (-32, 23, 2); at (-1.134, 2.259, -1.453)
C2: force (-25, -9, 34); at (-0.084, 1.686, -1.553)
O3: force (14, 6, -27); at (0.688, 1.754, -2.654)
C4: force (-28, -221, 112); at (0.561, 0.828, -0.495)
C5: force (-733, -1615, 1835); at (-0.338, 0.616, 0.676)
C6: force (3928, 2261, -5720); at (-0.439, -0.513, 1.459)
O7: force (-1132, 235, 805); at (0.504, -1.524, 1.095)
N8: force (320, 79, -83); at (-0.018, -2.834, 1.343)
O9: force (-55, -33, 17); at (-1.145, -2.913, 1.749)
O10: force (-11, -132, -25); at (0.785, -3.684, 1.103)
H11: force (12, -20, 26); at (0.224, 2.328, -3.278)
H12: force (10, -17, -6); at (0.872, -0.113, -0.944)
H13: force (-4, -8, 25); at (1.482, 1.336, -0.197)
H14: force (16, 125, -88); at (-0.984, 1.428, 0.976)
H15: force (-2282, -675, 3093); at (-1.029, -0.667, 2.240)

Bond to hydrogen, length, relaxed length, force on H away from its neighbour:
O3–H11 0.967 0.967 -34
C4–H12 1.088 1.088 20
C4–H13 1.093 1.093 0
C5–H14 1.080 1.080 60
C6–H15 0.991 1.077 3902